## Calculated bond dissociation enthalpies (isolated molecules, 298.15 K, from a machine-learned potential, ±0.5 kcal/mol)

### CC(CF)Sc1n[nH]c2ccccc12

| bond | radicals formed | bond dissociation enthalpy (kcal/mol) |
| --- | --- | --- |
| C-S | C[CH]CF + [S]c1n[nH]c2ccccc12 | 66.5 |
| C-C | methyl radical ([CH3]) + FC[CH]Sc1n[nH]c2ccccc12 | 84.7 |
| C-C | C[CH]Sc1n[nH]c2ccccc12 + [CH2]F | 86.5 |
| N-H | CC(CF)SC1=N[N]c2ccccc21 + hydrogen atom ([H]) | 90.7 |
| C-S | CC([S])CF + [c]1n[nH]c2ccccc12 | 93.5 |
| C-H | C[C](CF)Sc1n[nH]c2ccccc12 + hydrogen atom ([H]) | 95.1 |
| C-H | CC([CH]F)Sc1n[nH]c2ccccc12 + hydrogen atom ([H]) | 99.4 |
| C-H | [CH2]C(CF)Sc1n[nH]c2ccccc12 + hydrogen atom ([H]) | 101.8 |
| C-F | [CH2]C(C)Sc1n[nH]c2ccccc12 + fluorine atom ([F]) | 112.3 |
| C-H | CC(CF)Sc1n[nH]c2c[c]ccc12 + hydrogen atom ([H]) | 112.9 |
| C-H | CC(CF)Sc1n[nH]c2cc[c]cc12 + hydrogen atom ([H]) | 113.5 |
| C-H | CC(CF)Sc1n[nH]c2ccc[c]c12 + hydrogen atom ([H]) | 113.8 |
| C-H | CC(CF)Sc1n[nH]c2[c]cccc12 + hydrogen atom ([H]) | 114.0 |

### Oc1nc(C2CC2)cs1

| bond | radicals formed | bond dissociation enthalpy (kcal/mol) |
| --- | --- | --- |
| O-H | [O]c1nc(C2CC2)cs1 + hydrogen atom ([H]) | 75.4 |
| C-H | Oc1nc([C]2CC2)cs1 + hydrogen atom ([H]) | 97.7 |
| C-H | Oc1nc(C2[CH]C2)cs1 + hydrogen atom ([H]) | 108.6 |
| C-O | hydroxyl radical ([OH]) + [c]1nc(C2CC2)cs1 | 111.3 |
| C-C | Oc1n[c]cs1 + [CH]1CC1 | 115.5 |
| C-H | Oc1nc(C2CC2)[c]s1 + hydrogen atom ([H]) | 118.5 |

### CSc1cc(N)[nH]n1

| bond | radicals formed | bond dissociation enthalpy (kcal/mol) |
| --- | --- | --- |
| C-S | methyl radical ([CH3]) + Nc1cc([S])n[nH]1 | 67.9 |
| N-H | CSc1cc([NH])[nH]n1 + hydrogen atom ([H]) | 84.5 |
| N-H | CSC1=N[N]C(N)=C1 + hydrogen atom ([H]) | 86.9 |
| C-S | C[S] + Nc1c[c]n[nH]1 | 91.0 |
| C-H | [CH2]Sc1cc(N)[nH]n1 + hydrogen atom ([H]) | 94.8 |
| C-N | CSc1c[c][nH]n1 + amino radical ([NH2]) | 108.9 |
| C-H | CSc1[c]c(N)[nH]n1 + hydrogen atom ([H]) | 121.3 |

### CC(C)(C)c1ccc2nc(Cl)[nH]c2c1

| bond | radicals formed | bond dissociation enthalpy (kcal/mol) |
| --- | --- | --- |
| C-C | methyl radical ([CH3]) + C[C](C)c1ccc2nc(Cl)[nH]c2c1 | 75.9 |
| N-H | CC(C)(C)c1ccc2c(c1)[N]C(Cl)=N2 + hydrogen atom ([H]) | 96.6 |
| C-Cl | CC(C)(C)c1ccc2n[c][nH]c2c1 + chlorine atom ([Cl]) | 98.7 |
| C-C | tert-butyl radical (C[C](C)C) + Clc1nc2cc[c]cc2[nH]1 | 98.7 |
| C-H | [CH2]C(C)(C)c1ccc2nc(Cl)[nH]c2c1 + hydrogen atom ([H]) | 102.0 |
| C-H | CC(C)(C)c1[c]cc2nc(Cl)[nH]c2c1 + hydrogen atom ([H]) | 111.8 |
| C-H | CC(C)(C)c1[c]c2[nH]c(Cl)nc2cc1 + hydrogen atom ([H]) | 112.5 |
| C-H | CC(C)(C)c1c[c]c2nc(Cl)[nH]c2c1 + hydrogen atom ([H]) | 114.5 |